# Bonds broken and formed, computed (gas phase, 298.15 K, bond dissociation enthalpies in kJ/mol, from a machine-learned potential, ±2 kJ/mol)

COC(O)=CC(C)=O + CCl (chloromethane) -> CC (ethane) + COC(O)=CC(=O)Cl; broken C-C in COC(O)=CC(C)=O 374.3, C-Cl in CCl (chloromethane) 349.7; formed C-C in CC (ethane) 376.5, C-Cl in COC(O)=CC(=O)Cl 364.4; ΔH 724.0 - 740.9 = -16.9 kJ/mol